**Conformers of O=[N+]([O-])/C=C\CO, computed (gas phase, atoms numbered as in the SMILES, hydrogens last, from a machine-learned potential, ±0.004 eV)**

conformer: shape, ΔE (eV)
- 1: O1-N2-C4-C5 -180°; C4-C5-C6-O7 180°; C5-C6-O7-H12 -178°, 0.000
- 2: O1-N2-C4-C5 165°; C4-C5-C6-O7 74°; C5-C6-O7-H12 -72°; hydrogen bond O7-H···O3 2.09 Å, 0.013
- 3: O1-N2-C4-C5 -8°; C4-C5-C6-O7 -171°; C5-C6-O7-H12 83°, 0.037